# Computed bond strengths (isolated molecules, 298.15 K, machine-learned potential, ±1.9 kJ/mol)

## COCCCCC1CC1

bond: radicals formed; bond dissociation enthalpy (kJ/mol)
- C-O: [CH3] + [O]CCCCC1CC1; 349.9
- C-O: C[O] + [CH2]CCCC1CC1; 359.6
- C-C: [CH2]CCOC + [CH2]C1CC1; 361.5
- C-C: [CH2]OC + [CH2]CCC1CC1; 361.8
- C-C: [CH2]COC + [CH2]CC1CC1; 375.9
- C-H: CO[CH]CCCC1CC1 + [H]; 398.4
- C-H: [CH2]OCCCCC1CC1 + [H]; 401.9
- C-H: COCCC[CH]C1CC1 + [H]; 405.8
- C-C: [CH2]CCCOC + [CH]1CC1; 410.9
- C-H: COCC[CH]CC1CC1 + [H]; 416.2
- C-H: COC[CH]CCC1CC1 + [H]; 418.1
- C-H: COCCCC[C]1CC1 + [H]; 443.3
- C-H: COCCCCC1[CH]C1 + [H]; 455.2

## C=CCCC(O)Br

- C-Br: C=CCC[CH]O + [Br]; 291.9
- C-C: [CH2]C=C + [CH2]C(O)Br; 309.2
- C-H: C=C[CH]CC(O)Br + [H]; 360.2
- C-C: [CH2]CC=C + O[CH]Br; 374.6
- C-H: C=CCC[C](O)Br + [H]; 399.2
- C-H: C=CC[CH]C(O)Br + [H]; 405.8
- C-O: C=CCC[CH]Br + [OH]; 406.3
- C-C: [CH]=C + [CH2]CC(O)Br; 421.6
- O-H: C=CCCC([O])Br + [H]; 438.9
- C-H: C=[C]CCC(O)Br + [H]; 449.8
- C-H: [CH]=CCCC(O)Br + [H]; 466.4

## CSCOC(=O)CF

- C-S: C[S] + [CH2]OC(=O)CF; 303.2
- C-S: [CH3] + O=C(CF)OC[S]; 309.4
- C-O: [CH2]SC + [O]C(=O)CF; 346.6
- C-C: CSCO[C]=O + [CH2]F; 379.3
- C-H: CSCOC(=O)[CH]F + [H]; 392.6
- C-H: CS[CH]OC(=O)CF + [H]; 397.0
- C-H: [CH2]SCOC(=O)CF + [H]; 397.2
- C-O: CSC[O] + O=[C]CF; 404.3
- C-F: [CH2]C(=O)OCSC + [F]; 436.6

## CSc1cccnc1O

- C-S: [CH3] + Oc1ncccc1[S]; 272.1
- C-S: C[S] + Oc1[c]cccn1; 365.1
- O-H: CSc1cccnc1[O] + [H]; 380.9
- C-H: [CH2]Sc1cccnc1O + [H]; 399.9
- C-H: CSc1cc[c]nc1O + [H]; 455.5
- C-O: CSc1[c]nccc1 + [OH]; 473.5
- C-H: CSc1[c]ccnc1O + [H]; 474.2
- C-H: CSc1c[c]cnc1O + [H]; 479.0

## Oc1cocc1Br

- O-H: [O]c1cocc1Br + [H]; 347.7
- C-Br: Oc1[c]coc1 + [Br]; 368.4
- C-O: [OH] + Brc1[c]coc1; 483.6
- C-H: Oc1co[c]c1Br + [H]; 506.3
- C-H: Oc1[c]occ1Br + [H]; 509.5

## Nc1cscc1C=O

- C-H: Nc1cscc1[C]=O + [H]; 382.2
- N-H: [NH]c1cscc1C=O + [H]; 383.5
- C-C: Nc1[c]csc1 + [CH]=O; 441.2
- C-N: [NH2] + O=Cc1[c]csc1; 455.9
- C-H: Nc1cs[c]c1C=O + [H]; 494.6
- C-H: Nc1[c]scc1C=O + [H]; 497.6

## CN(C)CC#CCCO

- C-N: C[N]C + [CH2]C#CCCO; 284.7
- C-C: [CH2]C#CCN(C)C + [CH2]O; 320.7
- C-N: [CH3] + C[N]CC#CCCO; 336.1
- C-H: CN(C)[CH]C#CCCO + [H]; 340.6
- C-H: CN(C)CC#C[CH]CO + [H]; 378.1
- C-H: [CH2]N(C)CC#CCCO + [H]; 386.6
- C-H: CN(C)CC#CC[CH]O + [H]; 400.5
- C-O: [CH2]CC#CCN(C)C + [OH]; 402.7
- O-H: CN(C)CC#CCC[O] + [H]; 443.5
- C-C: [CH2]N(C)C + [C]#CCCO; 484.2
- C-C: [C]#CCN(C)C + [CH2]CO; 523.9

## ONC1CCCC1

- N-O: [OH] + [NH]C1CCCC1; 270.2
- C-N: [NH]O + [CH]1CCCC1; 287.5
- O-H: [O]NC1CCCC1 + [H]; 314.1
- N-H: O[N]C1CCCC1 + [H]; 340.2
- C-H: ON[C]1CCCC1 + [H]; 390.2
- C-H: ONC1C[CH]CC1 + [H]; 405.6
- C-H: ONC1[CH]CCC1 + [H]; 409.6